## Calculated enthalpies of homolysis of CSc1ccc(C)nn1 (isolated molecules, 298.15 K, machine-learned potential, ±2 kJ/mol)

{"bond": "C-S", "radicals_formed": "methyl radical, [CH3] + Cc1ccc([S])nn1", "enthalpy_of_homolysis_kj_per_mol": 312}
{"bond": "C-S", "radicals_formed": "C[S] + Cc1cc[c]nn1", "enthalpy_of_homolysis_kj_per_mol": 358}
{"bond": "C-C", "radicals_formed": "CSc1cc[c]nn1 + methyl radical, [CH3]", "enthalpy_of_homolysis_kj_per_mol": 426}
{"bond": "C-H", "radicals_formed": "[CH2]Sc1ccc(C)nn1 + hydrogen atom, [H]", "enthalpy_of_homolysis_kj_per_mol": 398}
{"bond": "C-H", "radicals_formed": "CSc1[c]cc(C)nn1 + hydrogen atom, [H]", "enthalpy_of_homolysis_kj_per_mol": 466}
{"bond": "C-H", "radicals_formed": "CSc1c[c]c(C)nn1 + hydrogen atom, [H]", "enthalpy_of_homolysis_kj_per_mol": 464}
{"bond": "C-H", "radicals_formed": "[CH2]c1ccc(SC)nn1 + hydrogen atom, [H]", "enthalpy_of_homolysis_kj_per_mol": 381}